**Effects of one substituent, calculated (gas phase, 298.15 K, ±0.6 kcal/mol)**

Bond dissociation enthalpy:

substituent	molecule	product	bond dissociation enthalpy (kcal/mol)
acetamido	CC(=O)NCCc1cccc(C(C)(C)C)c1	CC(=O)NCCc1c[c]cc(C(C)(C)C)c1 + [H]	112.2
dimethylamino	CN(C)CCc1cccc(C(C)(C)C)c1	CN(C)CCc1c[c]cc(C(C)(C)C)c1 + [H]	112.2
tert-butyl	CC(C)(C)CCc1cccc(C(C)(C)C)c1	CC(C)(C)CCc1c[c]cc(C(C)(C)C)c1 + [H]	112.1
carboxy	CC(C)(C)c1cccc(CCC(=O)O)c1	CC(C)(C)c1c[c]cc(CCC(=O)O)c1 + [H]	112.2
nitro	CC(C)(C)c1cccc(CC[N+](=O)[O-])c1	CC(C)(C)c1c[c]cc(CC[N+](=O)[O-])c1 + [H]	112.3

substituent	molecule	product	bond dissociation enthalpy (kcal/mol)
H	CC#CC(=O)CC=O	[CH2]C(=O)C#CC + [CH]=O	75.3
2-thienyl	CC#CC(=O)CC(=O)c1cccs1	[CH2]C(=O)C#CC + O=[C]c1cccs1	77.4
hydroxy	CC#CC(=O)CC(=O)O	[CH2]C(=O)C#CC + O=[C]O	84.6
acetamido	CC#CC(=O)CC(=O)NC(C)=O	[CH2]C(=O)C#CC + CC(=O)N[C]=O	80.5
carboxy	CC#CC(=O)CC(=O)C(=O)O	[CH2]C(=O)C#CC + O=[C]C(=O)O	79.8

Hydrolysis of the C(=O)-N bond with O:

substituent	molecule	product	reaction enthalpy (kcal/mol)
cyano	CN(CC(F)(F)F)C(=O)CC#N	CNCC(F)(F)F + N#CCC(=O)O	6.1
hydroxy	CN(CC(F)(F)F)C(=O)CO	CNCC(F)(F)F + O=C(O)CO	6.1
methoxy	COCC(=O)N(C)CC(F)(F)F	CNCC(F)(F)F + COCC(=O)O	5.6
methyl	CCC(=O)N(C)CC(F)(F)F	CCC(=O)O + CNCC(F)(F)F	4.2
H	CC(=O)N(C)CC(F)(F)F	CC(=O)O + CNCC(F)(F)F	4.2